Bonds broken and formed, calculated (gas phase, 298.15 K, bond dissociation enthalpies in kJ/mol, ±2 kJ/mol):

FCC=CCc1ccccc1 + S → SCC=CCc1ccccc1 + F
Broken: C-F in FCC=CCc1ccccc1 408.6, S-H in S 380.5
Formed: C-S in SCC=CCc1ccccc1 254.5, F-H in F 570.3
ΔH = 789.1 - 824.8 = -35.7 kJ/mol

N#CC=CCCc1ccccc1 + ClCl → Cl + N#CC=CCCc1ccccc1Cl
Broken: H-C in N#CC=CCCc1ccccc1 470.4, Cl-Cl in ClCl 242.0
Formed: H-Cl in Cl 431.1, C-Cl in N#CC=CCCc1ccccc1Cl 407.3
ΔH = 712.4 - 838.4 = -126.0 kJ/mol

N#CC=CCS + ClCl → N#CC=CCl + SCCl
Broken: C-C in N#CC=CCS 411.1, Cl-Cl in ClCl 242.0
Formed: C-Cl in N#CC=CCl 400.9, C-Cl in SCCl 318.0
ΔH = 653.1 - 718.9 = -65.8 kJ/mol